Reaction thermochemistry, calculated (gas phase, 298.15 K, machine-learned potential, ±3 kJ/mol):

| reaction | heat of reaction (kJ/mol) |
| --- | --- |
| CC(C)N1CCC(Br)CC1 + ClCl (chlorine) -> CC(CCl)N1CCC(Br)CC1 + Cl (hydrogen chloride) | -115 |
| CC(C)N1CCC(Br)CC1 + N (ammonia) -> CC(C)N1CCC(N)CC1 + Br (hydrogen bromide) | 23 |
| CC(C)N1CCC(Br)CC1 + C (methane) -> CC (ethane) + CCN1CCC(Br)CC1 | 16 |
| CC(C)N1CCC(Br)CC1 -> CC(C)N1CC=CCC1 + Br (hydrogen bromide) | 79 |
| CC(C)N1CCC(Br)CC1 + Cl (hydrogen chloride) -> CC(C)N1CCC(Cl)CC1 + Br (hydrogen bromide) | 8 |
| CC(C)N1CCC(Br)CC1 + ClCl (chlorine) -> CC(C)(Cl)N1CCC(Br)CC1 + Cl (hydrogen chloride) | -152 |
| CC(C)N1CCC(C(F)(F)F)CC1 + ClCl (chlorine) -> CC(C)(Cl)N1CCC(C(F)(F)F)CC1 + Cl (hydrogen chloride) | -152 |
| CC(C)N1CCC(C(F)(F)F)CC1 + C (methane) -> CC1CCN(C(C)C)CC1 + FC(F)F (fluoroform) | 41 |
| CC(C)N1CCC(C(F)(F)F)CC1 + ClCl (chlorine) -> CC(CCl)N1CCC(C(F)(F)F)CC1 + Cl (hydrogen chloride) | -115 |
| CC(C)N1CCC(CO)CC1 -> C=C1CCN(C(C)C)CC1 + O (water) | 29 |
| CC(C)N1CCC(CO)CC1 -> CC(C)N1CCC(C=O)CC1 + [H][H] (hydrogen) | 71 |
| CC(C)N1CCC(CO)CC1 + C (methane) -> CC1CCN(C(C)C)CC1 + CO (methanol) | 22 |
| CC(C)N1CCC(CO)CC1 + ClCl (chlorine) -> CC(C)N1CCC(CO)C(Cl)C1 + Cl (hydrogen chloride) | -121 |
| CC(C)N1CCC(CO)CC1 + C (methane) -> CC (ethane) + CCN1CCC(CO)CC1 | 14 |
| CC(C)N1CCC(CO)CC1 + ClCl (chlorine) -> CC(CCl)N1CCC(CO)CC1 + Cl (hydrogen chloride) | -113 |
| CC(C)N1CCC(Cc2ccccc2)CC1 + O[N+](=O)[O-] (nitric acid) -> CC(C)N1CCC(Cc2ccc([N+](=O)[O-])cc2)CC1 + O (water) | -131 |
| CC(C)N1CCC(Cc2ccccc2)CC1 + ClCl (chlorine) -> CC(C)N1CCC(Cl)(Cc2ccccc2)CC1 + Cl (hydrogen chloride) | -138 |
| CC(C)N1CCC(Cc2ccccc2)CC1 + ClCl (chlorine) -> CC(CCl)N1CCC(Cc2ccccc2)CC1 + Cl (hydrogen chloride) | -119 |
| CC(C)N1CCC(Cc2ccccc2)CC1 + ClCl (chlorine) -> CC(C)N1CCC(Cc2cccc(Cl)c2)CC1 + Cl (hydrogen chloride) | -125 |
| CC(C)N1CCC(Cc2ccccc2)CC1 + O[N+](=O)[O-] (nitric acid) -> CC(C)N1CCC(Cc2ccccc2[N+](=O)[O-])CC1 + O (water) | -120 |
| CC(C)N1CCC(Cc2ccccc2)CC1 + C (methane) -> CC1CCN(C(C)C)CC1 + Cc1ccccc1 (toluene) | 14 |
| CC(C)N1CCC(Cc2ccccc2)CC1 + ClCl (chlorine) -> CC(C)N1CCC(Cc2ccccc2Cl)CC1 + Cl (hydrogen chloride) | -126 |
| CC(C)N1CCC(Cl)CC1 + O (water) -> CC(C)N1CCC(O)CC1 + Cl (hydrogen chloride) | 25 |
| CC(C)N1CCC(Cl)CC1 -> CC(C)N1CC=CCC1 + Cl (hydrogen chloride) | 71 |
| CC(C)N1CCC(Cl)CC1 + ClCl (chlorine) -> CC(CCl)N1CCC(Cl)CC1 + Cl (hydrogen chloride) | -117 |
| CC(C)N1CCC(Cl)CC1 + C (methane) -> CC (ethane) + CCN1CCC(Cl)CC1 | 15 |
| CC(C)N1CCC(Cl)CC1 + ClCl (chlorine) -> CC(C)N1CCC(Cl)(Cl)CC1 + Cl (hydrogen chloride) | -122 |
| CC(C)N1CCC(N)CC1 + C (methane) -> CC (ethane) + CCN1CCC(N)CC1 | 15 |
| CC(C)N1CCC(N)CC1 + ClCl (chlorine) -> CC(CCl)N1CCC(N)CC1 + Cl (hydrogen chloride) | -116 |
| CC(C)N1CCC(N)CC1 + ClCl (chlorine) -> CC(C)N1CCC(N)C(Cl)C1 + Cl (hydrogen chloride) | -138 |
| CC(C)N1CCC(S(C)(=O)=O)CC1 + C (methane) -> CC (ethane) + CCN1CCC(S(C)(=O)=O)CC1 | 15 |
| CC(C)N1CCC(S(C)(=O)=O)CC1 + ClCl (chlorine) -> CC(C)N1CCC(Cl)(S(C)(=O)=O)CC1 + Cl (hydrogen chloride) | -120 |
| CC(C)N1CCC(S(C)(=O)=O)CC1 + ClCl (chlorine) -> CC(C)(Cl)N1CCC(S(C)(=O)=O)CC1 + Cl (hydrogen chloride) | -151 |
| CC(C)N1CCC(S)CC1 + ClCl (chlorine) -> CC(C)N1CCC(S)C(Cl)C1 + Cl (hydrogen chloride) | -132 |
| CC(C)N1CCC(S)CC1 + C (methane) -> CC (ethane) + CCN1CCC(S)CC1 | 15 |
| CC(C)N1CCC(S)CC1 + ClCl (chlorine) -> CC(C)N1CCC(S)(Cl)CC1 + Cl (hydrogen chloride) | -126 |
| CC(C)N1CCC([N+](=O)[O-])CC1 + ClCl (chlorine) -> CC(C)N1CCC(Cl)([N+](=O)[O-])CC1 + Cl (hydrogen chloride) | -114 |
| CC(C)N1CCC([N+](=O)[O-])CC1 + 3 [H][H] (hydrogen) -> CC(C)N1CCC(N)CC1 + 2 O (water) | -429 |
| CC(C)N1CCC([N+](=O)[O-])CC1 + C (methane) -> CC (ethane) + CCN1CCC([N+](=O)[O-])CC1 | 15 |
| CC(C)N1CCC([N+](=O)[O-])CC1 + ClCl (chlorine) -> CC(CCl)N1CCC([N+](=O)[O-])CC1 + Cl (hydrogen chloride) | -111 |
| CC1CCN(C#N)CC1 + ClCl (chlorine) -> N#CN1CCC(CCl)CC1 + Cl (hydrogen chloride) | -117 |
| CC1CCN(C#N)CC1 + O (water) -> CC1CCN(C(N)=O)CC1 | -121 |
| CC1CCN(C#N)CC1 + ClCl (chlorine) -> CC1CCN(C#N)CC1Cl + Cl (hydrogen chloride) | -126 |
| CC1CCN(C(=O)O)CC1 + CN (methylamine) -> CNC(=O)N1CCC(C)CC1 + O (water) | -11 |
| CC1CCN(C(=O)O)CC1 + CO (methanol) -> COC(=O)N1CCC(C)CC1 + O (water) | -16 |
| CC1CCN(C(=O)O)CC1 + ClCl (chlorine) -> CC1(Cl)CCN(C(=O)O)CC1 + Cl (hydrogen chloride) | -141 |
| CC1CCN(C(=O)O)CC1 + ClCl (chlorine) -> O=C(O)N1CCC(CCl)CC1 + Cl (hydrogen chloride) | -119 |
| CC1CCN(C(C)(C)C)CC1 + ClCl (chlorine) -> CC1(Cl)CCN(C(C)(C)C)CC1 + Cl (hydrogen chloride) | -143 |
| CC1CCN(C(C)(C)C)CC1 + C (methane) -> CC (ethane) + CC1CCN(C(C)C)CC1 | 14 |
| CC1CCN(C(C)(C)C)CC1 + ClCl (chlorine) -> CC1CCN(C(C)(C)C)CC1Cl + Cl (hydrogen chloride) | -129 |